# Computed vibrations (gas phase, harmonic)

## CCC(O)(O)Cc1ccc(F)cc1, C10H13FO2

Harmonic vibrations (cm^-1): 42, 56, 69, 106, 168, 211, 239, 274, 314, 325, 358, 371, 414, 427, 427, 441, 500, 529, 552, 633, 646, 726, 774, 794, 804, 833, 853, 868, 915, 959, 980, 982, 1019, 1026, 1037, 1093, 1108, 1139, 1174, 1180, 1234, 1243, 1265, 1303, 1320, 1330, 1345, 1358, 1371, 1416, 1448, 1452, 1478, 1488, 1512, 1521, 1553, 1642, 1659, 3042, 3052, 3061, 3096, 3113, 3117, 3135, 3180, 3200, 3215, 3216, 3784, 3821
Zero-point energy: 564 kJ/mol
Entropy at 298.15 K (vibrations below 60 cm^-1 counted as 60): 463.8 J/(mol K)
Rotational constants (GHz): 2.326, 0.366, 0.350

## CCC(=O)c1cnc(Cc2ccc(/C=N\O)cc2C)nn1, C15H16N4O2

Harmonic vibrations (cm^-1): 13, 23, 29, 44, 58, 62, 85, 116, 128, 169, 180, 197, 208, 240, 263, 269, 283, 298, 343, 369, 385, 418, 429, 444, 452, 490, 499, 537, 554, 584, 620, 650, 670, 686, 731, 762, 773, 804, 839, 843, 849, 887, 890, 918, 932, 943, 966, 975, 987, 995, 1024, 1025, 1066, 1071, 1091, 1096, 1120, 1135, 1176, 1189, 1228, 1256, 1269, 1279, 1288, 1322, 1332, 1338, 1360, 1362, 1387, 1404, 1423, 1425, 1443, 1447, 1452, 1484, 1496, 1503, 1509, 1509, 1542, 1559, 1602, 1615, 1656, 1691, 1757, 3035, 3050, 3056, 3082, 3082, 3103, 3131, 3136, 3136, 3146, 3159, 3165, 3182, 3200, 3267, 3842
Zero-point energy: 769 kJ/mol
Entropy at 298.15 K (vibrations below 60 cm^-1 counted as 60): 611.0 J/(mol K)
Rotational constants (GHz): 0.574, 0.126, 0.119

## O=C(c1ccccc1)N1C[C@H]1OC(F)(F)F, C10H8F3NO2

Harmonic vibrations (cm^-1): 21, 37, 44, 70, 82, 153, 171, 212, 268, 315, 357, 401, 414, 430, 445, 470, 520, 608, 624, 635, 671, 689, 701, 722, 769, 824, 844, 870, 900, 951, 964, 991, 1003, 1016, 1018, 1047, 1074, 1100, 1114, 1137, 1152, 1176, 1191, 1195, 1205, 1260, 1292, 1307, 1332, 1340, 1352, 1442, 1485, 1508, 1529, 1631, 1650, 1750, 3142, 3176, 3185, 3196, 3205, 3213, 3222, 3246
Zero-point energy: 449 kJ/mol
Entropy at 298.15 K (vibrations below 60 cm^-1 counted as 60): 489.5 J/(mol K)
Rotational constants (GHz): 0.804, 0.376, 0.284

## C[C@H](C=O)CCN, C5H11NO

Harmonic vibrations (cm^-1): 39, 113, 131, 226, 244, 284, 297, 334, 372, 520, 666, 806, 841, 908, 929, 942, 982, 991, 1051, 1119, 1130, 1147, 1198, 1279, 1316, 1323, 1371, 1404, 1406, 1424, 1431, 1488, 1506, 1509, 1522, 1658, 1773, 2932, 2996, 3034, 3041, 3045, 3057, 3091, 3110, 3122, 3498, 3591
Zero-point energy: 420 kJ/mol
Entropy at 298.15 K (vibrations below 60 cm^-1 counted as 60): 374.2 J/(mol K)
Rotational constants (GHz): 3.521, 2.143, 1.556

## C=C[C@H]1CCC[C@@H](S(C)(=O)=O)C1, C9H16O2S

Harmonic vibrations (cm^-1): 43, 68, 92, 122, 151, 200, 233, 258, 262, 274, 318, 339, 355, 403, 460, 500, 509, 514, 551, 682, 762, 781, 816, 865, 886, 912, 938, 952, 961, 971, 978, 1001, 1020, 1059, 1094, 1116, 1130, 1146, 1165, 1177, 1232, 1257, 1280, 1302, 1308, 1320, 1333, 1350, 1353, 1366, 1377, 1385, 1387, 1397, 1461, 1465, 1468, 1489, 1494, 1497, 1512, 1693, 3008, 3020, 3026, 3035, 3039, 3048, 3063, 3082, 3086, 3091, 3111, 3132, 3144, 3166, 3180, 3235
Zero-point energy: 636 kJ/mol
Entropy at 298.15 K (vibrations below 60 cm^-1 counted as 60): 463.3 J/(mol K)
Rotational constants (GHz): 1.441, 0.498, 0.414